Isomers of C14H20N4O, calculated (gas phase, 298.15 K, from a machine-learned potential, ±0.8 kcal/mol):

isomer	enthalpy above the lowest of these (kcal/mol)
O=C(Nc1ccncc1)N[C@H]1CN[C@H]2CCC[C@@H]2C1	0.0
O=C(Nc1ccccn1)[C@H]1CC[C@@H]2CNCN[C@H]2C1	1.5
OCCc1cc2ccnc(CN[C@H]3CCNC3)c2[nH]1	24.8
CC(=O)n1nnc2c(N(C)CC(C)(C)C)cccc21	29.2
CC(C)(C)c1nccnc1/N=N/[C@]12CCC[C@H]1CO2	68.4
N#C[C@H]1C[C@H](C#N)[C@@H]2CCCCC[C@@H]2[C@@H](/C=N\O)N1	69.2
C#Cc1nccc(CNCN)c1O[C@](C)(N)C(=C)C	80.7
C=C(OCC#CNC1CCCCCC1)c1nnc[nH]1	92.4